Calculated reaction enthalpies from bond strengths (isolated molecules, 298.15 K, bond dissociation enthalpies in kJ/mol, machine-learned potential, ±2 kJ/mol)

CC(=CCC(=O)O)c1ccc(N)cc1 + F (hydrogen fluoride) → Nc1ccc(F)cc1 + CC=CCC(=O)O; broken C-C in CC(=CCC(=O)O)c1ccc(N)cc1 475.4, F-H in F (hydrogen fluoride) 570.3; formed C-F in Nc1ccc(F)cc1 528.7, C-H in CC=CCC(=O)O 453.3; ΔH 1045.7 - 982.0 = 63.7 kJ/mol

CC(=CCCl)c1ccc(C#N)cc1 + ClCl (chlorine) → CC(Cl)=CCCl + N#Cc1ccc(Cl)cc1; broken C-C in CC(=CCCl)c1ccc(C#N)cc1 474.2, Cl-Cl in ClCl (chlorine) 242.0; formed C-Cl in CC(Cl)=CCCl 394.0, C-Cl in N#Cc1ccc(Cl)cc1 404.0; ΔH 716.2 - 798.0 = -81.8 kJ/mol

CC(=CCO)c1ccco1 + [H][H] (hydrogen) → OCC=Cc1ccco1 + C (methane); broken C-C in CC(=CCO)c1ccco1 394.6, H-H in [H][H] (hydrogen) 435.4; formed C-H in OCC=Cc1ccco1 439.3, C-H in C (methane) 438.0; ΔH 830.0 - 877.3 = -47.3 kJ/mol

CC(=CF)OC(F)(F)F + N (ammonia) → CN (methylamine) + FC=COC(F)(F)F; broken C-C in CC(=CF)OC(F)(F)F 448.7, N-H in N (ammonia) 448.6; formed C-N in CN (methylamine) 352.4, C-H in FC=COC(F)(F)F 478.8; ΔH 897.3 - 831.2 = 66.1 kJ/mol